**Reaction energies (computed, isolated molecules, 298.15 K, ±4 kJ/mol)**

| reaction | reaction enthalpy (kJ/mol) | Gibbs energy of reaction (kJ/mol) | log10 K |
| --- | --- | --- | --- |
| CCCCC(Cl)S(C)(=O)=O → CCCC=CS(C)(=O)=O + hydrogen chloride (Cl) | 53.8 | 9.3 | -1.6 |
| CCCCC(Cl)S(C)(=O)=O + chlorine (ClCl) → CCCC(Cl)C(Cl)S(C)(=O)=O + hydrogen chloride (Cl) | -114.0 | -109.0 | 19.1 |
| CCCCC(Cl)S(C)(=O)=O + chlorine (ClCl) → CCCCC(Cl)S(=O)(=O)CCl + hydrogen chloride (Cl) | -95.9 | -92.6 | 16.2 |
| CCCCC(Cl)S(C)(=O)=O + water (O) → CCCCC(O)S(C)(=O)=O + hydrogen chloride (Cl) | 3.5 | 5.5 | -1.0 |
| CCCCC(Cl)S(C)(=O)=O + methane (C) → pentane (CCCCC) + CS(=O)(=O)CCl | 31.1 | 22.9 | -4.0 |
| NCc1ccc2nc(C(N)=O)[nH]c2c1 + chlorine (ClCl) → NC(=O)c1nc2ccc(C(N)Cl)cc2[nH]1 + hydrogen chloride (Cl) | -143.1 | -138.1 | 24.2 |
| NCc1ccc2nc(C(N)=O)[nH]c2c1 + water (O) → ammonia (N) + NCc1ccc2nc(C(=O)O)[nH]c2c1 | 18.5 | 20.5 | -3.6 |
| NCc1ccc2nc(C(N)=O)[nH]c2c1 + chlorine (ClCl) → NCc1ccc2nc(C(N)=O)[nH]c2c1Cl + hydrogen chloride (Cl) | -125.0 | -121.7 | 21.3 |
| NCc1ccc2nc(C(N)=O)[nH]c2c1 + nitric acid (O[N+](=O)[O-]) → NCc1cc2[nH]c(C(N)=O)nc2cc1[N+](=O)[O-] + water (O) | -120.0 | -111.6 | 19.5 |
| NCc1ccc2nc(C(N)=O)[nH]c2c1 + chlorine (ClCl) → NCc1cc2[nH]c(C(N)=O)nc2cc1Cl + hydrogen chloride (Cl) | -123.4 | -119.3 | 20.9 |
| NCc1ccc2nc(C(N)=O)[nH]c2c1 + methane (C) → Cc1nc2ccc(CN)cc2[nH]1 + formamide (NC=O) | 46.4 | 33.9 | -5.9 |
| NCc1ccc2nc(C(N)=O)[nH]c2c1 + methane (C) → methylamine (CN) + Cc1ccc2nc(C(N)=O)[nH]c2c1 | 16.5 | 7.0 | -1.2 |
| NCc1ccc2nc(C(N)=O)[nH]c2c1 + nitric acid (O[N+](=O)[O-]) → NCc1ccc2nc(C(N)=O)[nH]c2c1[N+](=O)[O-] + water (O) | -123.9 | -114.1 | 20.0 |
| COC(=O)c1cccc(OC)c1C(C)C + chlorine (ClCl) → COC(=O)c1cc(Cl)cc(OC)c1C(C)C + hydrogen chloride (Cl) | -122.4 | -120.3 | 21.1 |
| COC(=O)c1cccc(OC)c1C(C)C + chlorine (ClCl) → COC(=O)c1c(Cl)ccc(OC)c1C(C)C + hydrogen chloride (Cl) | -115.1 | -113.8 | 19.9 |
| COC(=O)c1cccc(OC)c1C(C)C + nitric acid (O[N+](=O)[O-]) → COC(=O)c1c([N+](=O)[O-])ccc(OC)c1C(C)C + water (O) | -120.0 | -112.7 | 19.7 |
| COC(=O)c1cccc(OC)c1C(C)C + methane (C) → propane (CCC) + COC(=O)c1cccc(OC)c1C | 4.6 | -4.4 | 0.8 |
| COC(=O)c1cccc(OC)c1C(C)C + water (O) → methanol (CO) + COc1cccc(C(=O)O)c1C(C)C | 21.0 | 15.5 | -2.7 |
| COC(=O)c1cccc(OC)c1C(C)C + chlorine (ClCl) → COC(=O)c1cccc(OC)c1C(C)CCl + hydrogen chloride (Cl) | -123.2 | -120.9 | 21.2 |
| COC(=O)c1cccc(OC)c1C(C)C + chlorine (ClCl) → COC(=O)c1cccc(OCCl)c1C(C)C + hydrogen chloride (Cl) | -125.8 | -122.2 | 21.4 |
| COC(=O)c1cccc(OC)c1C(C)C + nitric acid (O[N+](=O)[O-]) → COC(=O)c1cc([N+](=O)[O-])cc(OC)c1C(C)C + water (O) | -129.1 | -122.9 | 21.5 |
| O=CC(c1ccccc1)C(F)(F)F + chlorine (ClCl) → O=CC(Cl)(c1ccccc1)C(F)(F)F + hydrogen chloride (Cl) | -99.1 | -94.5 | 16.5 |
| O=CC(c1ccccc1)C(F)(F)F + methylamine (CN) → CN=CC(c1ccccc1)C(F)(F)F + water (O) | -29.9 | -24.3 | 4.3 |
| O=CC(c1ccccc1)C(F)(F)F + methanol (CO) → COC(O)C(c1ccccc1)C(F)(F)F | -60.9 | -5.7 | 1.0 |
| O=CC(c1ccccc1)C(F)(F)F + nitric acid (O[N+](=O)[O-]) → O=CC(c1ccc([N+](=O)[O-])cc1)C(F)(F)F + water (O) | -122.4 | -116.8 | 20.5 |
| O=CC(c1ccccc1)C(F)(F)F + nitric acid (O[N+](=O)[O-]) → O=CC(c1ccccc1[N+](=O)[O-])C(F)(F)F + water (O) | -108.8 | -100.1 | 17.5 |
| O=CC(c1ccccc1)C(F)(F)F + hydrogen ([H][H]) → OCC(c1ccccc1)C(F)(F)F | -88.4 | -51.2 | 9.0 |
| O=CC(c1ccccc1)C(F)(F)F + water (O) → OC(O)C(c1ccccc1)C(F)(F)F | -39.4 | 10.3 | -1.8 |
| O=CC(c1ccccc1)C(F)(F)F + chlorine (ClCl) → O=CC(c1ccc(Cl)cc1)C(F)(F)F + hydrogen chloride (Cl) | -120.4 | -118.9 | 20.8 |